Conformers (computed, isolated molecules, atoms numbered as in the SMILES, hydrogens last, from a machine-learned potential, ±0.004 eV)

**C[S@@](=O)[C@H]1COC(=O)[C@H]1c1ccc(Cl)cc1**

conformer  shape                                   relative energy (eV)
1          C1-S2-C4-C5 -60°; C7-C9-C10-C11 -2°     0.000
2          C1-S2-C4-C5 65°; C7-C9-C10-C11 -155°    0.022
3          C1-S2-C4-C5 170°; C7-C9-C10-C11 30°     0.094
4          C1-S2-C4-C5 -40°; C7-C9-C10-C11 25°     0.121
5          C1-S2-C4-C5 -169°; C7-C9-C10-C11 -114°  0.166

**C[S@@](=O)[C@@H]1COC(=O)[C@@H]1c1ccccc1**

conformer  shape                                  relative energy (eV)
1          C1-S2-C4-C5 -159°; C7-C9-C10-C11 151°  0.000
2          C1-S2-C4-C5 -170°; C7-C9-C10-C11 134°  0.075
3          C1-S2-C4-C5 -73°; C7-C9-C10-C11 148°   0.091
4          C1-S2-C4-C5 -77°; C7-C9-C10-C11 153°   0.116
5          C1-S2-C4-C5 52°; C7-C9-C10-C11 153°    0.196

**C[S@@](=O)[C@H]1COC(=O)[C@H]1c1ccccc1**

conformer  shape                                  relative energy (eV)
1          C1-S2-C4-C5 -58°; C7-C9-C10-C11 5°     0.000
2          C1-S2-C4-C5 64°; C7-C9-C10-C11 28°     0.026
3          C1-S2-C4-C5 -40°; C7-C9-C10-C11 -158°  0.104
4          C1-S2-C4-C5 171°; C7-C9-C10-C11 -152°  0.105
5          C1-S2-C4-C5 -166°; C7-C9-C10-C11 66°   0.173

**CS[C@@H]1C(=O)OC[C@@H]1Br**

conformer  shape              relative energy (eV)
1          C1-S2-C3-C4 -63°   0.000
2          C1-S2-C3-C4 -75°   0.064
3          C1-S2-C3-C4 36°    0.086
4          C1-S2-C3-C4 54°    0.101
5          C1-S2-C3-C4 -154°  0.102

16
CS[C@@H]1C(=O)OC[C@@H]1Br conformer 1, 0.000 eV
C -2.2978 1.1995 -0.2668
S -1.3434 -0.2205 -0.8341
C -0.1549 -0.3361 0.5334
C 0.6833 0.9355 0.5582
O 0.4035 1.9817 1.0636
O 1.8469 0.7311 -0.1078
C 1.8946 -0.6081 -0.6217
C 0.9222 -1.3734 0.2628
Br 0.3617 -3.0315 -0.5473
H -2.7402 0.9945 0.7056
H -3.0897 1.3307 -1.0000
H -1.6884 2.0962 -0.2151
H -0.6795 -0.4752 1.4752
H 1.5687 -0.6061 -1.6604
H 2.9163 -0.9651 -0.5451
H 1.3966 -1.6531 1.1996

16
CS[C@@H]1C(=O)OC[C@@H]1Br conformer 2, 0.064 eV
C -2.7613 0.0865 0.0444
S -1.4704 -0.4176 -1.1095
C -0.0579 -0.2130 -0.0221
C 0.3779 1.2257 0.2454
O -0.2985 2.2052 0.3123
O 1.7205 1.2415 0.4494
C 2.2576 -0.0808 0.3310
C 1.2348 -0.8697 -0.4725
Br 1.5482 -0.6193 -2.3773
H -3.6995 0.0068 -0.4991
H -2.6072 1.1148 0.3566
H -2.7936 -0.5786 0.9054
H -0.3128 -0.6417 0.9545
H 2.3626 -0.5096 1.3301
H 3.2281 -0.0112 -0.1473
H 1.2716 -1.9389 -0.3013

16
CS[C@@H]1C(=O)OC[C@@H]1Br conformer 3, 0.086 eV
C -1.9960 0.1781 -1.5612
S -2.0266 -0.3173 0.1728
C -0.3650 0.0296 0.7561
C 0.3263 1.2688 0.1953
O -0.1671 2.2725 -0.2184
O 1.6682 1.0816 0.2541
C 1.9723 -0.1768 0.8680
C 0.7283 -1.0318 0.6852
Br 0.7930 -1.9510 -1.0259
H -1.7544 1.2320 -1.6494
H -3.0121 0.0058 -1.9094
H -1.3096 -0.4318 -2.1391
H -0.5042 0.2463 1.8222
H 2.8572 -0.5809 0.3896
H 2.1646 -0.0126 1.9306
H 0.6251 -1.8124 1.4297

16
CS[C@@H]1C(=O)OC[C@@H]1Br conformer 4, 0.101 eV
C -0.9845 -0.2599 1.8520
S 0.7271 -0.8004 1.7013
C 1.1919 -0.1660 0.0804
C 0.9086 1.3323 -0.0223
O 1.4536 2.2202 0.5557
O -0.1092 1.5496 -0.8963
C -0.6136 0.3148 -1.4227
C 0.4937 -0.7007 -1.1713
Br -0.1970 -2.4971 -1.0942
H -1.6392 -0.8154 1.1850
H -1.2656 -0.4763 2.8799
H -1.0778 0.8124 1.6876
H 2.2675 -0.3220 0.0425
H -1.5306 0.0504 -0.9006
H -0.8229 0.4590 -2.4782
H 1.1979 -0.7007 -1.9988

**CS[C@@H]1C(=O)OC[C@H]1Br**

conformer  shape              relative energy (eV)
1          C1-S2-C3-C4 -63°   0.000
2          C1-S2-C3-C4 -72°   0.073
3          C1-S2-C3-C4 -170°  0.076
4          C1-S2-C3-C4 48°    0.078
5          C1-S2-C3-C4 12°    0.080

16
CS[C@@H]1C(=O)OC[C@H]1Br conformer 1, 0.000 eV
C -1.0071 -2.3622 -0.5691
S -1.4806 -0.6658 -0.1874
C 0.0683 0.1939 -0.6005
C 1.1722 -0.2974 0.3205
O 1.8475 -1.2750 0.1921
O 1.2812 0.5410 1.3792
C 0.3274 1.6025 1.2779
C -0.0799 1.6462 -0.1891
Br 1.1617 2.7439 -1.2111
H -0.2021 -2.6985 0.0766
H -0.7093 -2.4464 -1.6112
H -1.8965 -2.9636 -0.3980
H 0.3205 0.0399 -1.6452
H 0.7976 2.5164 1.6237
H -0.5358 1.3585 1.8984
H -1.0653 2.0664 -0.3569

16
CS[C@@H]1C(=O)OC[C@H]1Br conformer 2, 0.073 eV
C -1.6155 -2.1518 0.7062
S -1.7169 -0.6420 -0.2717
C -0.0047 -0.1085 -0.1936
C 0.4400 0.4280 1.1676
O 0.1707 0.0057 2.2499
O 1.2406 1.5097 0.9845
C 1.4578 1.7363 -0.4166
C 0.2661 1.0808 -1.0958
Br 0.6418 0.6263 -2.9308
H -1.3143 -1.9260 1.7236
H -2.6140 -2.5816 0.7021
H -0.9248 -2.8557 0.2467
H 0.6575 -0.9387 -0.4554
H 1.5162 2.8070 -0.5818
H 2.3910 1.2611 -0.7175
H -0.5913 1.7496 -1.1174

16
CS[C@@H]1C(=O)OC[C@H]1Br conformer 3, 0.076 eV
C 2.2066 -1.2582 -0.2835
S 0.5790 -1.2254 -1.0548
C -0.3484 -0.5112 0.3299
C -1.8337 -0.6086 -0.0080
O -2.5456 -1.5575 0.1019
O -2.2586 0.5874 -0.4853
C -1.1799 1.5275 -0.5268
C -0.1338 0.9882 0.4372
Br -0.5153 1.5769 2.2585
H 2.1934 -1.8955 0.5977
H 2.8885 -1.6785 -1.0182
H 2.5479 -0.2601 -0.0184
H -0.1307 -1.0651 1.2387
H -0.7752 1.5560 -1.5391
H -1.5670 2.5007 -0.2464
H 0.8726 1.3234 0.2168

16
CS[C@@H]1C(=O)OC[C@H]1Br conformer 4, 0.078 eV
C 1.9915 1.2803 0.4741
S 0.5269 1.3336 1.5219
C -0.4508 0.0253 0.7870
C 0.2970 -1.2876 0.5401
O 1.1861 -1.7630 1.1751
O -0.1982 -1.8758 -0.5797
C -1.3092 -1.1199 -1.0913
C -1.0707 0.2888 -0.5749
Br -2.6942 1.3235 -0.5149
H 1.7477 1.4694 -0.5694
H 2.5047 0.3289 0.5840
H 2.6363 2.0814 0.8263
H -1.2426 -0.1906 1.5093
H -1.3004 -1.1982 -2.1734
H -2.2373 -1.5313 -0.6957
H -0.3867 0.8353 -1.2184

**CS[C@@H]1C(=O)OC[C@@H]1[C@@H]1CO1**

conformer  shape                                 relative energy (eV)
1          C1-S2-C3-C4 -64°; C7-C8-C9-C10 147°   0.000
2          C1-S2-C3-C4 -69°; C7-C8-C9-C10 34°    0.053
3          C1-S2-C3-C4 50°; C7-C8-C9-C10 35°     0.092
4          C1-S2-C3-C4 -174°; C7-C8-C9-C10 138°  0.095
5          C1-S2-C3-C4 41°; C7-C8-C9-C10 40°     0.104